Bond dissociation enthalpy by substituent (computed, gas phase, 298.15 K, from a machine-learned potential, ±2 kJ/mol):

substituent: molecule, product, bond dissociation enthalpy (kJ/mol)
- aminomethyl: CSCOC(=O)C(N)CN, CSCOC(=O)[C](N)CN + [H], 331.5
- ethynyl: C#CC(N)C(=O)OCSC, C#C[C](N)C(=O)OCSC + [H], 302.6
- acetamido: CSCOC(=O)C(N)NC(C)=O, CSCOC(=O)[C](N)NC(C)=O + [H], 342.1
- chloro: CSCOC(=O)C(N)Cl, CSCOC(=O)[C](N)Cl + [H], 354.6
- ethyl: CCC(N)C(=O)OCSC, CC[C](N)C(=O)OCSC + [H], 336.3
- carboxy: CSCOC(=O)C(N)C(=O)O, CSCOC(=O)[C](N)C(=O)O + [H], 321.0
- trifluoromethyl: CSCOC(=O)C(N)C(F)(F)F, CSCOC(=O)[C](N)C(F)(F)F + [H], 346.3
- hydroxy: CSCOC(=O)C(N)O, CSCOC(=O)[C](N)O + [H], 331.4
- methoxycarbonyl: COC(=O)C(N)C(=O)OCSC, COC(=O)[C](N)C(=O)OCSC + [H], 316.6
- bromo: CSCOC(=O)C(N)Br, CSCOC(=O)[C](N)Br + [H], 362.2
- methylthio: CSCOC(=O)C(N)SC, CSCOC(=O)[C](N)SC + [H], 335.7
- fluoro: CSCOC(=O)C(N)F, CSCOC(=O)[C](N)F + [H], 371.4